## Effects of one substituent (calculated, gas phase, 298.15 K, from a machine-learned potential, ±0.02 eV)

### Bond dissociation enthalpy

substituent: molecule, product, bond dissociation enthalpy (eV)
formyl: CC(C)(C)C(CC=O)CC=O, CC(C)(C)[C](CC=O)CC=O + [H], 4.138
allyl: C=CCCC(CC=O)C(C)(C)C, C=CCC[C](CC=O)C(C)(C)C + [H], 4.140
chloromethyl: CC(C)(C)C(CC=O)CCCl, CC(C)(C)[C](CC=O)CCCl + [H], 4.153
carboxy: CC(C)(C)C(CC=O)CC(=O)O, CC(C)(C)[C](CC=O)CC(=O)O + [H], 4.177
H: CC(CC=O)C(C)(C)C, C[C](CC=O)C(C)(C)C + [H], 4.200
propynyl: CC#CCC(CC=O)C(C)(C)C, CC#CC[C](CC=O)C(C)(C)C + [H], 4.213

### Proton affinity

substituent: molecule, product, proton affinity (eV)
nitro: O=C(OC[N+](=O)[O-])C(O)Br, O=[N+]([O-])COC(=[OH+])C(O)Br, 7.864
cyano: N#CCOC(=O)C(O)Br, N#CCOC(=[OH+])C(O)Br, 7.934
trifluoromethyl: O=C(OCC(F)(F)F)C(O)Br, OC(Br)C(=[OH+])OCC(F)(F)F, 8.034
fluoro: O=C(OCF)C(O)Br, OC(Br)C(=[OH+])OCF, 8.059
chloro: O=C(OCCl)C(O)Br, OC(Br)C(=[OH+])OCCl, 8.117
hydroxy: O=C(OCO)C(O)Br, OCOC(=[OH+])C(O)Br, 8.297
methyl: CCOC(=O)C(O)Br, CCOC(=[OH+])C(O)Br, 8.450
methylthio: CSCOC(=O)C(O)Br, CSCOC(=[OH+])C(O)Br, 8.461
acetoxy: CC(=O)OCOC(=O)C(O)Br, CC(=O)OCOC(=[OH+])C(O)Br, 8.497
tert-butyl: CC(C)(C)COC(=O)C(O)Br, CC(C)(C)COC(=[OH+])C(O)Br, 8.525
phenyl: O=C(OCc1ccccc1)C(O)Br, OC(Br)C(=[OH+])OCc1ccccc1, 8.570
benzyl: O=C(OCCc1ccccc1)C(O)Br, OC(Br)C(=[OH+])OCCc1ccccc1, 8.644